## Geometry of C[S@@](=O)CCCc1ccco1, C8H12O2S, calculated (isolated molecules, Å, at the energy minimum)

23
C[S@@](=O)CCCc1ccco1 C8H12O2S
C -2.19 -2.09 1.36
C -0.33 -1.07 2.04
C -0.90 1.22 0.91
S 1.86 1.03 -0.73
H -0.66 2.43 -0.85
H 0.62 -0.86 2.49
H 2.49 0.34 -2.92
H -0.78 -3.23 2.54
H 0.03 1.58 1.36
C 0.21 0.53 -1.28
C 2.77 0.03 -1.91
C -0.85 1.39 -0.61
C -1.09 -0.19 1.33
H 0.19 0.66 -2.37
H -1.82 1.12 -1.04
H 2.54 -1.02 -1.74
H 0.10 -0.53 -1.04
O -2.23 -0.81 0.90
H -3.04 -2.70 1.10
C -1.06 -2.31 2.06
H 3.82 0.21 -1.74
O 2.02 2.44 -1.15
H -1.71 1.83 1.31

Rotational constants (GHz): 1.998, 0.517, 0.472